Calculated positions (Å) and forces (meV/Å, ±9), one bond to hydrogen stretched or pressed. Atoms in the order of the SMILES, hydrogens last

| molecule | bond | relaxed length (Å) | length (Å) | force on H, away from its neighbour (meV/Å) | energy above the relaxed shape (meV) |
| --- | --- | --- | --- | --- | --- |
| C=C(C)C[C@@H](N)C=O | N6–H18 | 1.012 | 1.214 | -4723 | 590 |

C=C(C)C[C@@H](N)C=O:

19
positions, forces
C 0.198 -1.754 1.432 -20 -12 51
C 0.441 -1.144 0.269 31 15 -38
C 0.356 -1.866 -1.043 -8 5 3
C 0.794 0.316 0.214 27 -23 -13
C -0.357 1.168 -0.343 -106 -260 -44
N -1.508 1.057 0.537 -485 -3994 1474
C 0.113 2.604 -0.350 -2 45 22
O 0.538 3.172 -1.327 -26 -46 41
H -0.066 -2.802 1.472 10 5 -2
H 0.270 -1.219 2.370 2 -11 -20
H -0.377 -1.399 -1.702 -12 3 -3
H 1.315 -1.830 -1.561 5 1 1
H 0.075 -2.907 -0.902 7 4 -1
H 1.667 0.466 -0.426 5 -5 3
H 1.036 0.676 1.215 2 10 20
H -0.548 0.884 -1.383 13 -2 -5
H -2.351 1.382 0.087 -115 -197 -50
H -1.682 -0.101 0.859 664 4452 -1444
H 0.058 3.102 0.635 5 10 4